Tautomers, computed (gas phase, 298.15 K, from a machine-learned potential, ±0.4 kcal/mol)

tautomer A: tautomer B; ΔH (A to B) (kcal/mol); ΔG (A to B) (kcal/mol); B at equilibrium (%)
C#COCc1cn[nH]n1: C#COCc1c[nH]nn1; 3.3; 3.3; <1
C#COCc1cn[nH]n1: C#COCc1cnn[nH]1; 3.3; 3.6; <1